## Geometry and vibrations, computed (gas phase, Å, at the energy minimum)

### CO[C@H]1[C@H](S)O[C@@]2(CC(=O)[C@@H]3CCSCO3)CCC[C@H]12, C14H22O4S2

Frequencies (harmonic, cm-1): 26, 38, 52, 66, 81, 102, 107, 135, 143, 175, 186, 194, 221, 245, 252, 261, 294, 309, 323, 336, 357, 368, 399, 422, 434, 492, 507, 525, 539, 575, 609, 643, 654, 678, 689, 746, 762, 768, 816, 849, 861, 875, 894, 912, 922, 946, 975, 987, 995, 1004, 1014, 1020, 1036, 1048, 1049, 1069, 1092, 1115, 1119, 1148, 1163, 1175, 1185, 1192, 1202, 1218, 1234, 1241, 1251, 1256, 1265, 1277, 1284, 1293, 1303, 1311, 1314, 1320, 1333, 1337, 1347, 1351, 1377, 1381, 1389, 1396, 1456, 1472, 1479, 1482, 1485, 1486, 1498, 1501, 1512, 1515, 1526, 1761, 2685, 2987, 2998, 3012, 3012, 3016, 3041, 3050, 3057, 3061, 3070, 3072, 3074, 3085, 3109, 3114, 3121, 3128, 3135, 3142, 3144, 3154
Zero-point energy: 220.6 kcal/mol
Entropy at 298.15 K (vibrations below 60 cm^-1 counted as 60): 603.7 J/(mol K)
Rotational constants (GHz): 0.425, 0.227, 0.170

42
CO[C@H]1[C@H](S)O[C@@]2(CC(=O)[C@@H]3CCSCO3)CCC[C@H]12
C -2.027 -2.101 -3.263
O -2.071 -2.356 -1.870
C -1.202 -1.558 -1.111
C -1.768 -0.128 -0.831
S -1.328 1.169 -2.004
O -1.415 0.233 0.519
C -0.639 -0.838 1.064
C 0.857 -0.538 0.836
C 1.261 0.778 1.466
O 1.240 0.952 2.665
C 1.729 1.938 0.596
C 0.705 3.069 0.625
C 1.194 4.282 -0.154
S 1.548 3.862 -1.881
C 2.634 2.476 -1.497
O 2.007 1.479 -0.721
C -0.888 -1.282 2.499
C -0.418 -2.771 2.449
C -0.389 -3.205 0.944
C -1.136 -2.052 0.308
H -2.454 -1.129 -3.513
H -0.998 -2.135 -3.631
H -2.606 -2.887 -3.738
H -0.224 -1.499 -1.602
H -2.857 -0.194 -0.899
H -0.003 1.098 -1.819
H 1.097 -0.528 -0.223
H 1.462 -1.308 1.317
H 2.665 2.293 1.048
H -0.239 2.710 0.215
H 0.546 3.339 1.670
H 0.434 5.061 -0.180
H 2.095 4.700 0.299
H 3.522 2.845 -0.974
H 2.927 2.020 -2.438
H -0.350 -0.699 3.240
H -1.956 -1.216 2.702
H 0.567 -2.878 2.901
H -1.096 -3.401 3.020
H -0.873 -4.165 0.782
H 0.633 -3.282 0.573
H -2.187 -2.153 0.608

### O=C(CC(F)(F)F)N[C@H]1CCOCNC1, C8H13F3N2O2

Frequencies (harmonic, cm-1): 6, 31, 42, 65, 115, 119, 149, 213, 242, 258, 314, 336, 345, 381, 425, 436, 488, 530, 540, 572, 629, 655, 682, 707, 726, 760, 824, 843, 867, 883, 938, 946, 969, 997, 1009, 1046, 1094, 1106, 1114, 1158, 1188, 1191, 1222, 1260, 1269, 1275, 1295, 1310, 1313, 1344, 1356, 1378, 1379, 1384, 1401, 1414, 1422, 1472, 1486, 1494, 1508, 1519, 1526, 1558, 1752, 3018, 3032, 3033, 3050, 3084, 3091, 3092, 3101, 3106, 3125, 3165, 3550, 3590
Zero-point energy: 142.0 kcal/mol
Entropy at 298.15 K (vibrations below 60 cm^-1 counted as 60): 498.9 J/(mol K)
Rotational constants (GHz): 0.946, 0.405, 0.360

28
O=C(CC(F)(F)F)N[C@H]1CCOCNC1
O -0.437 -2.651 -1.262
C 0.218 -2.046 -0.433
C 1.535 -2.616 0.079
C 2.724 -1.727 -0.170
F 2.796 -1.331 -1.444
F 3.864 -2.357 0.122
F 2.690 -0.611 0.582
N -0.164 -0.872 0.123
C -1.311 -0.137 -0.383
C -2.067 0.552 0.752
C -1.178 1.289 1.758
O 0.056 1.747 1.227
C -0.045 2.539 0.040
N 0.130 1.810 -1.174
C -0.902 0.840 -1.498
H 1.704 -3.553 -0.443
H 1.487 -2.807 1.151
H 0.497 -0.346 0.674
H -1.966 -0.877 -0.841
H -2.781 1.241 0.299
H -2.652 -0.186 1.302
H -1.730 2.124 2.199
H -0.895 0.619 2.568
H 0.747 3.279 0.118
H -1.013 3.046 0.019
H 1.048 1.389 -1.200
H -1.799 1.380 -1.811
H -0.556 0.262 -2.354

### CSCOC(=O)[C@H](N)NC(C)=O, C6H12N2O3S

Frequencies (harmonic, cm-1): 14, 28, 44, 57, 71, 102, 109, 132, 174, 210, 252, 266, 295, 346, 372, 412, 453, 476, 545, 627, 665, 701, 713, 776, 789, 855, 887, 934, 965, 982, 990, 1018, 1045, 1062, 1119, 1150, 1198, 1242, 1269, 1305, 1351, 1370, 1396, 1411, 1434, 1459, 1474, 1480, 1485, 1495, 1541, 1665, 1736, 1782, 3058, 3059, 3095, 3117, 3140, 3153, 3155, 3160, 3171, 3499, 3588, 3632
Zero-point energy: 120.9 kcal/mol
Entropy at 298.15 K (vibrations below 60 cm^-1 counted as 60): 513.5 J/(mol K)
Rotational constants (GHz): 1.695, 0.352, 0.321

24
CSCOC(=O)[C@H](N)NC(C)=O
C 1.388 -3.340 -1.072
S 2.864 -2.384 -1.475
C 2.925 -1.230 -0.116
O 2.087 -0.070 -0.285
C 0.888 -0.114 0.287
O 0.431 -1.063 0.878
C 0.156 1.209 0.139
N 0.670 2.122 1.137
N -1.260 0.919 0.216
C -2.168 1.885 -0.077
C -3.617 1.496 0.058
O -1.820 2.995 -0.448
H 1.439 -3.706 -0.051
H 1.382 -4.182 -1.759
H 0.485 -2.755 -1.209
H 2.670 -1.724 0.818
H 3.937 -0.840 -0.085
H 0.375 1.636 -0.837
H 0.260 3.032 0.972
H 0.386 1.820 2.061
H -1.536 0.041 0.621
H -4.141 2.281 0.596
H -4.049 1.427 -0.938
H -3.754 0.546 0.569